Isomers (computed, isolated molecules, 298.15 K, ±0.9 kJ/mol)

C7H7BrO3:

| isomer | ΔH relative to the lowest isomer listed (kJ/mol) |
| --- | --- |
| C=C/C=C(/C(=O)Br)C(=O)OC | 0 |
| C=C/C=C(\C(=O)Br)C(=O)OC | 0 |

C9H14O:

| isomer | ΔH relative to the lowest isomer listed (kJ/mol) |
| --- | --- |
| C=CC/C(=C\OC)C1CC1 | 0 |
| C=CC/C(=C/OC)C1CC1 | 3 |

C19H20N2S2:

| isomer | ΔH relative to the lowest isomer listed (kJ/mol) |
| --- | --- |
| C[C@H](c1cnc2ccccc2c1)[C@@H]1CC[C@H](Sc2cncs2)C1 | 0 |
| C[C@H](c1cnc2ccccc2c1)[C@H]1CC[C@@H](Sc2cncs2)C1 | 1 |
| C[C@H](c1cnc2ccccc2c1)[C@@H]1CC[C@@H](Sc2cncs2)C1 | 1 |
| C[C@H](c1cnc2ccccc2c1)[C@H]1CC[C@H](Sc2cncs2)C1 | 5 |